# Geometry, computed (gas phase, Å, at the energy minimum)

21
C9H7BrF4
C 1.45 1.90 -0.24
H 1.54 2.28 -1.26
C -1.57 -3.04 -0.03
C 0.67 0.61 -0.20
Br -0.86 3.59 -0.09
C -0.81 -1.74 -0.08
H 0.62 2.65 1.63
H -1.66 -1.14 -1.95
C 0.81 -0.26 0.88
C 0.84 2.98 0.62
H 2.46 1.74 0.14
F -0.87 -4.03 -0.61
C -0.96 -0.89 -1.16
F -1.83 -3.42 1.22
C -0.22 0.29 -1.22
F -2.73 -2.96 -0.68
F 1.68 4.04 0.68
C 0.08 -1.43 0.94
H 0.20 -2.10 1.78
H 1.51 -0.02 1.67
H -0.35 0.96 -2.06
SMILES: F[C@@H](Br)Cc1ccc(C(F)(F)F)cc1